## Bonds broken and formed (calculated, isolated molecules, 298.15 K, bond dissociation enthalpies in kcal/mol, ±0.5 kcal/mol)

O=C(O)C(Br)NC1CO1 + chloromethane, CCl → CNC1CO1 + O=C(O)C(Cl)Br; broken N-C in O=C(O)C(Br)NC1CO1 79.2, C-Cl in chloromethane, CCl 83.6; formed N-C in CNC1CO1 81.4, C-Cl in O=C(O)C(Cl)Br 70.4; ΔH 162.8 - 151.8 = 11.0 kcal/mol